**Conformers, computed (isolated molecules, atoms numbered as in the SMILES, hydrogens last, ±0.4 kJ/mol)**

**CC(C)O[C@H](c1nc[nH]n1)c1cc([C@H](C)C2CCOCC2)n[nH]1**

| conformer | shape | ΔE (kJ/mol) |
| --- | --- | --- |
| 1 | C1-C2-O4-C5 74°; C2-O4-C5-C6 -172°; O4-C5-C6-N7 -71°; O4-C5-C11-C12 -106°; C12-C13-C14-C15 44°; C14 on C16 equatorial; hydrogen bond N23-H···N7 2.30 Å | 0.0 |
| 2 | C1-C2-O4-C5 -158°; C2-O4-C5-C6 -163°; O4-C5-C6-N7 98°; O4-C5-C11-C12 -102°; C12-C13-C14-C15 -118°; C14 on C16 equatorial | 3.6 |
| 3 | C1-C2-O4-C5 103°; C2-O4-C5-C6 -68°; O4-C5-C6-N7 -70°; O4-C5-C11-C12 -96°; C12-C13-C14-C15 16°; C14 on C16 equatorial; hydrogen bond N23-H···N7 2.26 Å | 6.0 |
| 4 | C1-C2-O4-C5 154°; C2-O4-C5-C6 -73°; O4-C5-C6-N7 164°; O4-C5-C11-C12 174°; C12-C13-C14-C15 48°; C14 on C16 equatorial | 6.7 |
| 5 | C1-C2-O4-C5 74°; C2-O4-C5-C6 -86°; O4-C5-C6-N7 -53°; O4-C5-C11-C12 -166°; C12-C13-C14-C15 22°; C14 on C16 equatorial | 11.2 |

**CC(C)O[C@H](c1nc[nH]n1)c1cc([C@@H](C)C2CCOCC2)n[nH]1**

| conformer | shape | ΔE (kJ/mol) |
| --- | --- | --- |
| 1 | C1-C2-O4-C5 -161°; C2-O4-C5-C6 -172°; O4-C5-C6-N7 -71°; O4-C5-C11-C12 -106°; C12-C13-C14-C15 -60°; C14 on C16 equatorial; hydrogen bond N23-H···N7 2.29 Å | 0.0 |
| 2 | C1-C2-O4-C5 -138°; C2-O4-C5-C6 70°; O4-C5-C6-N7 -84°; O4-C5-C11-C12 -82°; C12-C13-C14-C15 -64°; C14 on C16 equatorial; hydrogen bond N23-H···N7 2.19 Å | 3.9 |
| 3 | C1-C2-O4-C5 -163°; C2-O4-C5-C6 -91°; O4-C5-C6-N7 -62°; O4-C5-C11-C12 -101°; C12-C13-C14-C15 -63°; C14 on C16 equatorial; hydrogen bond N23-H···N7 2.30 Å | 6.5 |
| 4 | C1-C2-O4-C5 -170°; C2-O4-C5-C6 -104°; O4-C5-C6-N7 179°; O4-C5-C11-C12 -14°; C12-C13-C14-C15 165°; C14 on C16 equatorial; hydrogen bond N23-H···N7 2.27 Å | 15.4 |
| 5 | C1-C2-O4-C5 65°; C2-O4-C5-C6 -115°; O4-C5-C6-N7 -71°; O4-C5-C11-C12 -96°; C12-C13-C14-C15 -25°; C14 on C16 equatorial; hydrogen bond N23-H···N7 2.23 Å | 16.0 |

**CC(C)O[C@]1(F)C[C@](O)(F)O[C@H]1C**

| conformer | shape | ΔE (kJ/mol) |
| --- | --- | --- |
| 1 | C1-C2-O4-C5 134°; C2-O4-C5-F6 61°; C7-C8-O9-H23 174° | 0.0 |
| 2 | C1-C2-O4-C5 -100°; C2-O4-C5-F6 63°; C7-C8-O9-H23 172° | 0.2 |
| 3 | C1-C2-O4-C5 103°; C2-O4-C5-F6 -63°; C7-C8-O9-H23 174° | 6.3 |

**CC(C)O[C@]1(F)C[C@](O)(F)O[C@@H]1C**

| conformer | shape | ΔE (kJ/mol) |
| --- | --- | --- |
| 1 | C1-C2-O4-C5 -106°; C2-O4-C5-F6 62°; C7-C8-O9-H23 168° | 0.0 |
| 2 | C1-C2-O4-C5 122°; C2-O4-C5-F6 63°; C7-C8-O9-H23 173° | 0.1 |
| 3 | C1-C2-O4-C5 176°; C2-O4-C5-F6 83°; C7-C8-O9-H23 172° | 2.8 |